**Bonds broken and formed (computed, gas phase, 298.15 K, bond dissociation enthalpies in kJ/mol, from a machine-learned potential, ±3 kJ/mol)**

CC(=O)CN(C)C(=O)CCc1ccccc1 + N -> CC(N)=O + CN(C)C(=O)CCc1ccccc1; broken C-C in CC(=O)CN(C)C(=O)CCc1ccccc1 319.4, N-H in N 448.6; formed C-N in CC(N)=O 410.2, C-H in CN(C)C(=O)CCc1ccccc1 389.6; ΔH 768.0 - 799.8 = -31.8 kJ/mol